## Conformers of CO[C@H]1O[C@@H](OC(=O)c2c[nH]nn2)S[C@@]1(S)C#N (computed, isolated molecules, atoms numbered as in the SMILES, hydrogens last, ±0.1 kcal/mol)

conformer,shape,relative energy (kcal/mol)
1,C1-O2-C3-O4 62°; O4-C5-O6-C7 -174°; C5-O6-C7-O8 -1°; O6-C7-C9-C10 179°; S14-C15-S16-H26 172°,0.00
2,C1-O2-C3-O4 63°; O4-C5-O6-C7 -173°; C5-O6-C7-O8 -1°; O6-C7-C9-C10 178°; S14-C15-S16-H26 -55°,0.56
3,C1-O2-C3-O4 62°; O4-C5-O6-C7 -174°; C5-O6-C7-O8 -1°; O6-C7-C9-C10 178°; S14-C15-S16-H26 60°,1.05
4,C1-O2-C3-O4 65°; O4-C5-O6-C7 -84°; C5-O6-C7-O8 -2°; O6-C7-C9-C10 1°; S14-C15-S16-H26 171°,2.51
5,C1-O2-C3-O4 66°; O4-C5-O6-C7 -84°; C5-O6-C7-O8 -2°; O6-C7-C9-C10 1°; S14-C15-S16-H26 -57°,2.90